**Hydration of the carbonyl group with O by substituent, calculated (isolated molecules, 298.15 K, ±0.03 eV)**

| substituent | molecule | product | reaction enthalpy (eV) |
| --- | --- | --- | --- |
| difluoromethyl | CC(=O)OC(=O)CCC(=O)C(F)F | CC(=O)OC(=O)CCC(O)(O)C(F)F | -0.426 |
| carboxy | CC(=O)OC(=O)CCC(=O)C(=O)O | CC(=O)OC(=O)CCC(O)(O)C(=O)O | -0.352 |
| H | CC(=O)OC(=O)CCC=O | CC(=O)OC(=O)CCC(O)O | -0.308 |
| methyl | CC(=O)CCC(=O)OC(C)=O | CC(=O)OC(=O)CCC(C)(O)O | -0.203 |
| tert-butyl | CC(=O)OC(=O)CCC(=O)C(C)(C)C | CC(=O)OC(=O)CCC(O)(O)C(C)(C)C | -0.141 |